**Enthalpies of isomers (computed, isolated molecules, 298.15 K)**

C14H13FO (±0.3 kcal/mol)

isomer: relative enthalpy (kcal/mol)
- C=C/C=C(\CC=C)C(=O)c1ccc(F)cc1: 0.0
- C=C/C=C(/CC=C)C(=O)c1ccc(F)cc1: 1.0

C10H19N (±0.5 kcal/mol)

- CC(C)(C)/C=N/CC1CCC1: 0.0
- CC(C)(C)C/C=N/CC1CC1: 2.6
- CN(C)CC#CCC(C)(C)C: 18.4

C10H13NO2 (±0.2 kcal/mol)

- C=C[C@@H](OC/C=C\C#CC)C(N)=O: 0.0
- C=C[C@@H](OC/C=C/C#CC)C(N)=O: 0.7

C5H9NO3 (±0.19 kcal/mol)

- CCC/C=C\O[N+](=O)[O-]: 0.0
- CCC/C=C/O[N+](=O)[O-]: 0.6

C8H6ClF (±0.2 kcal/mol)

- F/C=C\c1cccc(Cl)c1: 0.0
- F/C=C/c1cccc(Cl)c1: 0.7

C10H17NO (±0.2 kcal/mol)

- C=CC[C@@]1(N)CC[C@@H](C=C)OC1: 0.0
- C=CC[C@@]1(N)CC[C@H](C=C)OC1: 0.1